Bonds broken and formed (computed, gas phase, 298.15 K, bond dissociation enthalpies in kJ/mol, from a machine-learned potential, ±3 kJ/mol)

CC(=O)N1CC(C(C)(C)C)CC1=O + [H][H] (hydrogen) -> C (methane) + CC(C)(C)C1CC(=O)N(C=O)C1; broken C-C in CC(=O)N1CC(C(C)(C)C)CC1=O 380.8, H-H in [H][H] (hydrogen) 435.4; formed C-H in C (methane) 438.0, C-H in CC(C)(C)C1CC(=O)N(C=O)C1 406.5; ΔH 816.2 - 844.5 = -28.3 kJ/mol

CC(=O)OCC(CC=O)Oc1ccccc1 + C (methane) -> COc1ccccc1 (anisole) + CC(=O)OCCCC=O; broken O-C in CC(=O)OCC(CC=O)Oc1ccccc1 280.0, C-H in C (methane) 438.0; formed O-C in COc1ccccc1 (anisole) 271.9, C-H in CC(=O)OCCCC=O 417.9; ΔH 718.0 - 689.8 = 28.2 kJ/mol